# Computed isomers of C10H13NO2 (isolated molecules, 298.15 K, ±0.2 kcal/mol)

{"isomer": "C=C[C@H]1Cc2ocnc2[C@@H](C)[C@H]1O", "enthalpy_above_the_lowest_of_these_kcal_per_mol": 1.3}
{"isomer": "C=C[C@H]1Cc2ocnc2[C@H](C)[C@@H]1O", "enthalpy_above_the_lowest_of_these_kcal_per_mol": 1.0}
{"isomer": "C=C[C@H]1Cc2ocnc2[C@H](C)[C@H]1O", "enthalpy_above_the_lowest_of_these_kcal_per_mol": 0.5}
{"isomer": "C=C[C@H]1Cc2ocnc2[C@@H](C)[C@@H]1O", "enthalpy_above_the_lowest_of_these_kcal_per_mol": 0.0}